Geometry (calculated, isolated molecules, Å, at the energy minimum)

Cc1ccc(C[C@@H](C)OC(=O)CC=O)cc1, C13H16O3

Rotational constants (GHz): 0.697, 0.402, 0.310

32
Cc1ccc(C[C@@H](C)OC(=O)CC=O)cc1 C13H16O3
O 1.7565 -0.7044 0.5224
C 2.0842 -0.4390 -0.8617
H 4.0960 0.1541 -0.4052
H -2.9047 0.0036 -2.1913
H 0.2583 2.0829 0.9684
C -2.2143 0.4655 -1.4967
H 2.0717 1.6740 -0.5313
C 1.5382 0.9512 -1.1509
O -0.2598 -0.3169 3.4367
C -4.1846 1.0899 -0.0549
C -2.7087 1.0668 -0.3368
H 1.7599 1.1853 -2.1940
C 3.5789 -0.5531 -1.0529
H -0.4959 -0.0222 -2.6764
C 1.4531 -1.9701 0.8437
H -2.1516 2.1156 1.4482
H -4.7043 1.7423 -0.7570
O 1.5384 -2.9084 0.0953
H 1.5653 -1.1821 -1.4662
C -0.1715 -1.0311 2.4705
H 3.8411 -0.3333 -2.0871
H 3.9150 -1.5610 -0.8188
C -0.4319 1.6386 0.2630
H -4.3839 1.4537 0.9509
C 0.9533 -2.0226 2.2661
C -1.7969 1.6530 0.5364
C 0.0593 1.0388 -0.8919
C -0.8536 0.4528 -1.7708
H 0.5875 -3.0306 2.4569
H 1.7560 -1.7877 2.9625
H -4.6184 0.0949 -0.1494
H -0.9329 -1.0004 1.6721

Cc1ccc(C[C@@H](C)OC(=O)CCl)cc1, C12H15ClO2

Rotational constants (GHz): 1.417, 0.200, 0.195

30
Cc1ccc(C[C@@H](C)OC(=O)CCl)cc1 C12H15ClO2
C -0.1775 1.3678 1.5382
H -3.7123 3.7942 0.0370
H -0.0584 -1.8003 0.5690
H 0.6041 -0.7037 -1.5788
C -1.0478 2.4497 1.6185
C -2.4839 1.4134 0.0126
C 1.2930 -0.7872 -0.7390
H 0.7236 1.3592 2.1386
H 1.8048 1.2841 -0.6304
C 1.3554 -3.0653 -1.3579
C 0.5002 -0.8643 0.5620
C -0.4490 0.2938 0.6945
O 2.0432 -2.0169 -0.9048
O 0.2012 -3.0461 -1.7026
C -2.2146 2.4896 0.8583
C 2.3092 0.3280 -0.7567
H -0.8163 3.2739 2.2812
C -3.1715 3.6425 0.9694
H 1.6760 -5.0921 -1.9119
Cl 2.5673 -4.8561 0.2531
H -2.6489 4.5650 1.2159
H 2.8510 0.3403 -1.6998
C 2.2166 -4.3048 -1.4019
H 1.2015 -0.8840 1.3977
C -1.6169 0.3315 -0.0681
H 3.0238 0.2004 0.0556
H -1.8469 -0.4967 -0.7273
H -3.9084 3.4603 1.7526
H -3.3842 1.4226 -0.5887
H 3.1657 -4.0987 -1.8861

C=COC(=O)CBr, C4H5BrO2

Rotational constants (GHz): 3.729, 0.825, 0.725

12
C=COC(=O)CBr C4H5BrO2
O -0.0621 0.3215 -0.1012
H -1.3278 -0.1947 1.4683
O 0.5551 -1.4544 1.1605
C -1.9419 1.5935 0.4616
C -1.1726 0.5408 0.6955
Br 1.1303 -1.8074 -2.3467
H 2.6141 -1.5008 -0.3780
H -1.7203 2.2896 -0.3326
C 0.7188 -0.7361 0.2146
C 1.8255 -0.8848 -0.7894
H 2.1903 0.0762 -1.1315
H -2.8095 1.7564 1.0789

C=COC(=O)CC(C)(C)C, C8H14O2

Rotational constants (GHz): 2.562, 0.737, 0.669

24
C=COC(=O)CC(C)(C)C C8H14O2
C -0.0062 -0.7206 -0.9492
O 1.0776 1.3737 -0.9633
C 2.0132 3.5164 -0.9435
C 1.2467 0.0539 -0.6634
H 0.2905 -1.6780 -1.3773
O 2.2644 -0.3960 -0.2102
H 1.1037 3.9288 -1.3526
H 0.8259 -1.4625 1.6070
H -1.9385 -2.5857 -0.6614
C -1.1895 0.3419 1.0091
H 0.1051 -2.8565 0.8070
H -0.6007 -0.1724 -1.6787
C -2.1488 -1.6513 -0.1393
C -0.1162 -1.8985 1.2794
C 2.1348 2.2196 -0.6949
H -2.7139 -1.0039 -0.8112
H 3.0103 1.7389 -0.2885
C -0.8566 -0.9766 0.3142
H -0.2927 0.8293 1.3935
H -1.8570 0.1598 1.8517
H -0.7332 -2.0878 2.1586
H -1.6818 1.0343 0.3253
H 2.8413 4.1729 -0.7334
H -2.7784 -1.8797 0.7210

C=COC(=O)CC1CC1, C7H10O2

Rotational constants (GHz): 5.630, 0.707, 0.666

19
C=COC(=O)CC1CC1 C7H10O2
H -0.9956 0.3896 0.8973
C -2.1153 2.0680 -0.9251
C 1.9437 -2.0961 1.0008
C 0.5550 -0.6004 -0.1443
C -0.8297 -0.0136 -0.1035
O 0.7309 -1.4425 0.9128
H -2.6843 2.4053 -1.7772
C -0.6629 2.4557 -0.8450
C -1.0461 1.0392 -1.1490
H 3.1046 -3.4585 2.0548
H -0.2530 2.6605 0.1332
H -0.8896 0.7118 -2.1664
C 2.1560 -2.9515 1.9909
H -2.6720 2.0154 -0.0008
O 1.3912 -0.3910 -0.9776
H -1.5324 -0.8428 -0.2153
H 1.3997 -3.1515 2.7341
H 2.6498 -1.8481 0.2245
H -0.2499 3.0503 -1.6442